# Calculated reaction enthalpies from bond strengths (gas phase, 298.15 K, bond dissociation enthalpies in kcal/mol, ±0.5 kcal/mol)

N#CCC1COC(=O)C1 + OO (hydrogen peroxide) -> N#CCO + O=C1CC(O)CO1
Broken: C-C in N#CCC1COC(=O)C1 80.8, O-O in OO (hydrogen peroxide) 50.1
Formed: C-O in N#CCO 83.3, C-O in O=C1CC(O)CO1 93.7
ΔH = 130.9 - 177.0 = -46.1 kcal/mol